**Computed vibrations (isolated molecules, harmonic)**

COc1ccc(C(=O)/C=C/[C@H](O)S(C)(=O)=O)cc1, C12H14O5S

Vibrational wavenumbers, cm⁻¹: 15, 29, 46, 54, 77, 81, 121, 160, 171, 184, 200, 227, 244, 245, 277, 312, 315, 324, 346, 415, 423, 446, 470, 478, 510, 522, 535, 597, 639, 641, 676, 704, 750, 807, 825, 831, 857, 876, 903, 952, 973, 974, 983, 992, 1017, 1026, 1051, 1078, 1134, 1144, 1182, 1185, 1192, 1212, 1222, 1251, 1286, 1304, 1315, 1330, 1341, 1352, 1365, 1373, 1425, 1450, 1456, 1462, 1481, 1508, 1516, 1555, 1621, 1651, 1683, 1724, 3003, 3029, 3063, 3100, 3165, 3170, 3180, 3184, 3197, 3204, 3212, 3222, 3224, 3772
Zero-point energy: 6.746 eV
Entropy at 298.15 K (vibrations below 60 cm^-1 counted as 60): 575.9 J/(mol K)
Rotational constants (GHz): 1.298, 0.122, 0.116

COc1ccc(C(=O)/C=C\[C@H](O)S(C)(=O)=O)cc1, C12H14O5S

Vibrational wavenumbers, cm⁻¹: 16, 35, 48, 64, 92, 100, 135, 168, 180, 193, 219, 238, 244, 265, 299, 320, 323, 345, 370, 411, 424, 456, 495, 502, 512, 535, 600, 632, 645, 675, 725, 753, 762, 775, 807, 820, 827, 859, 912, 934, 965, 970, 981, 996, 1004, 1022, 1036, 1079, 1132, 1149, 1179, 1182, 1195, 1214, 1239, 1274, 1285, 1297, 1335, 1343, 1356, 1358, 1366, 1433, 1456, 1458, 1466, 1481, 1508, 1517, 1521, 1555, 1620, 1654, 1671, 1701, 3029, 3066, 3082, 3100, 3165, 3170, 3171, 3189, 3190, 3197, 3202, 3216, 3227, 3450
Zero-point energy: 6.767 eV
Entropy at 298.15 K (vibrations below 60 cm^-1 counted as 60): 563.5 J/(mol K)
Rotational constants (GHz): 0.866, 0.178, 0.168

[SiH3]C/N=C/C1CCC1, C6H13NSi

Vibrational wavenumbers, cm⁻¹: 35, 82, 101, 113, 150, 247, 271, 386, 424, 460, 524, 605, 661, 750, 786, 810, 880, 914, 927, 939, 945, 962, 967, 980, 992, 1028, 1050, 1116, 1190, 1209, 1221, 1244, 1259, 1260, 1263, 1270, 1287, 1335, 1406, 1465, 1482, 1491, 1517, 1712, 2245, 2252, 2269, 2969, 2971, 3054, 3057, 3071, 3072, 3096, 3120, 3123, 3136
Zero-point energy: 4.783 eV
Entropy at 298.15 K (vibrations below 60 cm^-1 counted as 60): 407.3 J/(mol K)
Rotational constants (GHz): 5.356, 0.615, 0.576